Geometry, computed (isolated molecules, Å, at the energy minimum)

CC(=O)OCSCC(C)(C)C, C8H16O2S:

27
CC(=O)OCSCC(C)(C)C
C -3.130 1.508 0.656
C -1.702 1.895 0.429
O -0.879 2.061 1.294
O -1.446 2.014 -0.889
C -0.100 2.348 -1.258
S 0.877 0.957 -1.813
C 1.486 0.248 -0.250
C 1.024 -1.188 0.031
C -0.491 -1.252 0.202
C 1.458 -2.113 -1.102
C 1.697 -1.626 1.332
H -3.259 0.472 0.342
H -3.369 1.603 1.709
H -3.792 2.123 0.052
H 0.386 2.855 -0.430
H -0.192 3.009 -2.114
H 1.170 0.913 0.553
H 2.575 0.268 -0.303
H -0.806 -0.654 1.058
H -0.999 -0.885 -0.691
H -0.805 -2.283 0.375
H 2.540 -2.079 -1.240
H 0.984 -1.831 -2.043
H 1.177 -3.142 -0.879
H 1.405 -2.646 1.586
H 1.409 -0.974 2.158
H 2.784 -1.600 1.238

Rotational constants (GHz): 1.319, 0.660, 0.534

CC(=O)OCSCC(C)C, C7H14O2S:

24
CC(=O)OCSCC(C)C
C 1.466 0.254 3.161
C 1.971 -0.490 1.962
O 3.127 -0.697 1.696
O 0.947 -0.913 1.193
C 1.351 -1.642 0.017
S -0.075 -2.162 -0.910
C -0.435 -0.651 -1.838
C -0.919 0.550 -1.029
C -1.138 1.724 -1.978
C -2.185 0.239 -0.247
H 2.306 0.606 3.748
H 0.840 -0.405 3.760
H 0.851 1.092 2.840
H 1.902 -2.529 0.319
H 2.000 -1.013 -0.590
H 0.457 -0.391 -2.411
H -1.205 -0.950 -2.553
H -0.132 0.819 -0.320
H -1.443 2.614 -1.427
H -1.924 1.491 -2.699
H -0.231 1.964 -2.534
H -2.512 1.115 0.314
H -2.027 -0.580 0.452
H -2.993 -0.044 -0.926

Rotational constants (GHz): 1.517, 0.650, 0.540

CC(=O)OCSCC=O, C5H8O3S:

17
CC(=O)OCSCC=O
C 0.533 0.799 -2.356
C 0.535 0.876 -0.864
O -0.246 1.504 -0.193
O 1.518 0.113 -0.341
C 1.533 0.006 1.081
S 0.624 -1.397 1.730
C -1.072 -0.801 1.680
C -1.800 -0.973 0.368
O -1.327 -1.417 -0.645
H 1.546 0.778 -2.745
H 0.041 -0.135 -2.629
H -0.026 1.634 -2.762
H 2.569 -0.171 1.352
H 1.172 0.930 1.526
H -1.117 0.254 1.954
H -1.626 -1.353 2.442
H -2.856 -0.648 0.403

Rotational constants (GHz): 1.915, 1.233, 0.935

CC(=O)OCSCCC(=O)O, C6H10O4S:

21
CC(=O)OCSCCC(=O)O
C -3.200 -0.335 0.905
C -1.711 -0.395 1.053
O -0.986 0.555 1.212
O -1.275 -1.669 0.969
C 0.141 -1.866 1.063
S 0.930 -2.119 -0.524
C 0.885 -0.460 -1.238
C 1.757 0.548 -0.515
C 1.782 1.864 -1.241
O 1.228 2.104 -2.282
O 2.523 2.779 -0.584
H -3.459 -0.563 -0.128
H -3.548 0.660 1.157
H -3.672 -1.083 1.537
H 0.280 -2.792 1.612
H 0.585 -1.035 1.603
H -0.143 -0.111 -1.294
H 1.229 -0.596 -2.262
H 2.782 0.189 -0.422
H 1.387 0.739 0.492
H 2.485 3.586 -1.113

Rotational constants (GHz): 1.277, 0.562, 0.448

CC(=O)OCSC[N+](=O)[O-], C4H7NO4S:

17
CC(=O)OCSC[N+](=O)[O-]
C -2.053 -2.106 1.152
C -1.027 -1.070 0.819
O -1.164 0.121 0.944
O 0.096 -1.639 0.337
C 1.141 -0.740 -0.033
S 0.890 0.027 -1.647
C 0.407 1.682 -1.192
N 1.584 2.555 -0.856
O 2.343 2.159 0.014
O 1.684 3.611 -1.458
H -1.613 -2.882 1.774
H -2.393 -2.574 0.230
H -2.890 -1.638 1.658
H 1.279 0.037 0.712
H 2.027 -1.360 -0.107
H -0.084 2.149 -2.038
H -0.228 1.667 -0.310

Rotational constants (GHz): 2.537, 0.589, 0.555

CC(=O)OCSCc1ccc(C)cc1, C11H14O2S:

28
CC(=O)OCSCc1ccc(C)cc1
C -2.120 0.148 1.278
C -0.890 0.183 2.128
O -0.380 -0.767 2.662
O -0.397 1.442 2.196
C 0.863 1.594 2.852
S 2.214 1.888 1.713
C 2.357 0.264 0.922
C 1.344 -0.041 -0.154
C 0.947 0.918 -1.086
C 0.058 0.592 -2.101
C -0.463 -0.698 -2.220
C -1.399 -1.052 -3.342
C -0.072 -1.649 -1.281
C 0.818 -1.326 -0.261
H -2.734 1.027 1.451
H -1.802 0.153 0.234
H -2.674 -0.762 1.480
H 0.792 2.486 3.467
H 1.060 0.718 3.464
H 3.361 0.268 0.496
H 2.331 -0.503 1.696
H 1.322 1.929 -1.001
H -0.240 1.352 -2.813
H -2.051 -1.878 -3.065
H -2.020 -0.202 -3.618
H -0.840 -1.354 -4.229
H -0.474 -2.653 -1.338
H 1.089 -2.076 0.471

Rotational constants (GHz): 0.967, 0.460, 0.381